## Computed enthalpies of isomers of C10H7F3O3 (gas phase, 298.15 K, ±0.011 eV)

isomer: enthalpy above the lowest of these (eV)
C=C/C=C(\C(=O)OC(F)(F)F)c1ccco1: 0.041
C=C/C=C(/C(=O)OC(F)(F)F)c1ccco1: 0.000